Conformers, calculated (gas phase, atoms numbered as in the SMILES, hydrogens last, ±0.4 kJ/mol)

NS(=O)(=O)[C@@H](O[C@@H]1CCS1)[C@]12CCC[C@@H]1CN(CO)C2:

conformer: shape | relative energy (kJ/mol)
1: H21-N1-S2-O3 -30°; N1-S2-C5-O6 -41°; S2-C5-O6-C7 -81°; C5-O6-C7-C8 -159°; S2-C5-C11-C12 -59° | 0.00
2: H21-N1-S2-O3 180°; N1-S2-C5-O6 65°; S2-C5-O6-C7 -112°; C5-O6-C7-C8 -160°; S2-C5-C11-C12 -53° | 1.77
3: H21-N1-S2-O3 -174°; N1-S2-C5-O6 62°; S2-C5-O6-C7 -125°; C5-O6-C7-C8 -173°; S2-C5-C11-C12 -62° | 6.26
4: H21-N1-S2-O3 -168°; N1-S2-C5-O6 -62°; S2-C5-O6-C7 -84°; C5-O6-C7-C8 -70°; S2-C5-C11-C12 160°; hydrogen bond N1-H···N17 1.90 Å | 6.77
5: H21-N1-S2-O3 -169°; N1-S2-C5-O6 69°; S2-C5-O6-C7 -127°; C5-O6-C7-C8 -172°; S2-C5-C11-C12 -60° | 8.45

C=CCOC/C=C/c1ccc(F)cc1:

1: C1-C2-C3-O4 0°; C2-C3-O4-C5 -178°; C3-O4-C5-C6 -69°; O4-C5-C6-C7 124°; C6-C7-C8-C9 167° | 0.00
2: C1-C2-C3-O4 127°; C2-C3-O4-C5 -69°; C3-O4-C5-C6 -178°; O4-C5-C6-C7 1°; C6-C7-C8-C9 15° | 0.64
3: C1-C2-C3-O4 -2°; C2-C3-O4-C5 170°; C3-O4-C5-C6 -82°; O4-C5-C6-C7 -7°; C6-C7-C8-C9 171° | 1.25
4: C1-C2-C3-O4 127°; C2-C3-O4-C5 179°; C3-O4-C5-C6 -70°; O4-C5-C6-C7 124°; C6-C7-C8-C9 169° | 1.32
5: C1-C2-C3-O4 125°; C2-C3-O4-C5 176°; C3-O4-C5-C6 178°; O4-C5-C6-C7 -2°; C6-C7-C8-C9 -12° | 1.72

C#C[C@@H]1C[C@@H]1/C=C/c1ccc(C#N)cc1:

1: C4-C5-C6-C7 144°; C6-C7-C8-C9 -11° | 0.00
2: C4-C5-C6-C7 25°; C6-C7-C8-C9 19° | 6.27
3: C4-C5-C6-C7 17°; C6-C7-C8-C9 173° | 7.04

C#C[C@@H]1C[C@@H]1/C=C\c1ccc(C#N)cc1:

1: C4-C5-C6-C7 124°; C6-C7-C8-C9 147° | 0.00
2: C4-C5-C6-C7 163°; C6-C7-C8-C9 -143° | 0.79
3: C4-C5-C6-C7 167°; C6-C7-C8-C9 37° | 0.99
4: C4-C5-C6-C7 51°; C6-C7-C8-C9 34° | 5.85
5: C4-C5-C6-C7 59°; C6-C7-C8-C9 26° | 6.08